## Electron affinities of radicals (computed, isolated molecules, 298.15 K, from a machine-learned potential, ±1.9 kJ/mol)

{"radical": "O=C[C]1NC1[N+](=O)[O-]", "anion": "O=C[C-]1NC1[N+](=O)[O-]", "electron_affinity_kj_per_mol": 236}
{"radical": "O=CC1[N]C1[N+](=O)[O-]", "anion": "O=CC1[N-]C1[N+](=O)[O-]", "electron_affinity_kj_per_mol": 292}